Bond dissociation enthalpy by substituent, computed (gas phase, 298.15 K, ±0.4 kcal/mol)

| substituent | molecule | product | bond dissociation enthalpy (kcal/mol) |
| --- | --- | --- | --- |
| dimethylphosphino | CP(C)C(CN)CC#N | CP(C)C([CH]C#N)CN + [H] | 91.0 |
| 4-nitrophenyl | N#CCC(CN)c1ccc([N+](=O)[O-])cc1 | N#C[CH]C(CN)c1ccc([N+](=O)[O-])cc1 + [H] | 93.6 |
| amino | N#CCC(N)CN | N#C[CH]C(N)CN + [H] | 93.6 |
| hydroxy | N#CCC(O)CN | N#C[CH]C(O)CN + [H] | 94.0 |
| 4-pyridyl | N#CCC(CN)c1ccncc1 | N#C[CH]C(CN)c1ccncc1 + [H] | 94.2 |
| H | N#CCCCN | N#C[CH]CCN + [H] | 94.2 |
| ethynyl | C#CC(CN)CC#N | C#CC([CH]C#N)CN + [H] | 94.4 |